# Computed geometry (gas phase, Å, at the energy minimum)

24
C9H13FO
C 1.525 1.281 -2.349
C -1.884 -1.338 2.008
H 2.224 -0.419 2.643
H 2.166 -0.200 -0.967
C -1.024 0.161 -0.320
C 1.802 1.024 1.217
C 1.923 -0.240 1.624
H 1.727 -1.091 0.991
C 1.348 0.523 -1.054
H 0.876 2.156 -2.355
C -2.694 -1.218 0.958
H -3.695 -1.631 1.013
H -2.345 -1.294 -1.143
H 1.292 0.638 -3.197
C 0.025 -0.190 -1.059
H 1.975 1.858 1.883
C -2.339 -0.549 -0.343
O 1.464 1.480 -0.015
H -0.926 0.995 0.366
H -0.876 -0.944 1.998
H -0.048 -1.034 -1.738
H -2.215 -1.839 2.906
F 2.833 1.707 -2.482
H -3.132 0.164 -0.588

Structure: C=CC/C=C/[C@@H](CF)OC=C

24
C9H13FO
H 2.250 1.644 -0.845
C 1.637 0.791 -0.541
H 3.162 -1.982 0.950
H -0.706 -2.583 -0.867
C 2.474 -1.160 0.818
F -2.870 1.171 -2.062
C -1.495 0.541 -0.229
H -1.689 -1.190 1.711
C -1.804 1.579 -1.283
C 2.554 -0.366 -0.248
C 0.802 1.208 0.631
C -1.032 -1.774 -0.229
C -0.520 1.099 0.778
H -0.942 1.726 -1.933
H 3.321 -0.554 -0.991
H 1.356 1.632 1.462
H -0.965 1.470 1.694
C -1.386 -1.977 1.040
H -2.431 0.280 0.272
O -1.015 -0.606 -0.916
H 1.711 -1.019 1.571
H -1.354 -2.985 1.421
H 1.013 0.534 -1.396
H -2.071 2.522 -0.807

Structure: C=CC/C=C\[C@@H](CF)OC=C

25
C8H13BO3
H -3.411 1.540 2.763
H 1.627 0.561 -2.418
C -0.969 0.557 -0.094
H 1.634 0.533 0.662
H -1.877 0.606 2.325
H 2.948 1.084 -0.376
C -2.890 1.644 0.760
H 4.376 -2.312 -0.519
C -0.150 0.628 -1.349
O -2.133 1.372 -0.330
C 2.722 -1.028 -0.290
H -0.825 -2.660 0.900
C 4.006 -1.297 -0.517
H -3.726 2.272 0.488
H 4.721 -0.507 -0.703
C 2.138 0.356 -0.289
H -3.104 -0.793 -0.692
H -0.412 0.969 0.750
C -2.700 1.231 2.014
H -0.731 0.726 -2.259
O -2.553 -1.470 -0.291
B -1.386 -0.957 0.173
H 2.020 -1.833 -0.107
O -0.506 -1.757 0.831
C 1.179 0.537 -1.431

Structure: C=CC/C=C\[C@@H](OC=C)B(O)O

24
C9H12F2O
H -1.098 3.470 -0.310
C -0.320 -0.588 2.870
F 0.400 -1.997 -2.782
C 0.300 2.487 -1.477
O 0.889 1.412 -2.062
H 1.920 -0.725 -3.015
H -1.189 -0.876 0.194
H 0.814 3.390 -1.773
F 0.331 -0.279 -4.123
H -0.004 0.449 2.901
H 1.350 -1.439 1.841
C 0.316 0.137 -1.809
C -1.192 -1.037 3.770
C 0.730 -0.401 -0.477
H -1.274 1.629 -0.328
H -0.773 0.180 -1.898
C -0.126 -0.885 0.419
H -0.093 -2.450 1.867
H -1.585 -0.392 4.542
H 1.795 -0.382 -0.267
C 0.832 -0.724 -2.948
C -0.754 2.511 -0.662
H -1.530 -2.065 3.761
C 0.261 -1.422 1.764

Structure: C=CC/C=C/[C@@H](OC=C)C(F)F

28
C11H16O
H 1.471 -4.572 0.133
C 0.002 1.128 0.252
H -0.139 2.932 3.229
H 1.215 -2.775 -1.478
C 0.359 -3.109 -0.900
C -0.131 1.288 1.740
H 2.055 1.080 2.053
C -0.935 -2.408 -1.167
C 0.403 2.528 2.389
H 0.943 1.600 -0.057
H -1.760 2.863 -1.924
H -1.772 -0.363 -1.184
C -0.929 -0.942 -0.826
H 0.872 -0.884 0.251
C 0.082 1.985 -2.466
H -0.317 -4.443 0.582
H -1.186 -2.508 -2.227
C -0.921 2.249 -1.628
C 0.022 -0.325 -0.128
C 1.117 1.216 2.572
H 0.861 3.264 1.744
C 0.514 -4.092 -0.016
O -1.076 1.842 -0.345
H -1.029 0.853 2.156
H -1.740 -2.903 -0.617
H 1.057 0.731 3.533
H 0.915 1.347 -2.216
H 0.047 2.418 -3.453

Structure: C=CC/C=C/[C@@H](OC=C)C1CC1